**Conformers (calculated, isolated molecules, atoms numbered as in the SMILES, hydrogens last, ±0.1 kcal/mol)**

**CC1([C@H](CCO)CCO[C@@](F)(Sc2nnns2)C(F)F)CCCC1**

conformer,shape,relative energy (kcal/mol)
1,C1-C2-C3-C4 57°; C2-C3-C4-C5 159°; C3-C4-C5-O6 175°; C4-C5-O6-H33 64°; C2-C3-C7-C8 -104°,0.00
2,C1-C2-C3-C4 179°; C2-C3-C4-C5 137°; C3-C4-C5-O6 65°; C4-C5-O6-H33 -172°; C2-C3-C7-C8 60°,0.42
3,C1-C2-C3-C4 82°; C2-C3-C4-C5 -60°; C3-C4-C5-O6 -54°; C4-C5-O6-H33 -49°; C2-C3-C7-C8 -169°; hydrogen bond O6-H···O9 2.15 Å,1.09
4,C1-C2-C3-C4 -43°; C2-C3-C4-C5 -59°; C3-C4-C5-O6 -60°; C4-C5-O6-H33 -165°; C2-C3-C7-C8 -152°,1.11
5,C1-C2-C3-C4 -69°; C2-C3-C4-C5 130°; C3-C4-C5-O6 -71°; C4-C5-O6-H33 67°; C2-C3-C7-C8 179°,1.90

**CC(=O)C/C=C(\C)c1ccc(C(F)(F)F)cc1**

conformer,shape,relative energy (kcal/mol)
1,C1-C2-C4-C5 -68°; C2-C4-C5-C6 -75°; C5-C6-C8-C9 33°; C10-C11-C12-F13 161°,0.00
2,C1-C2-C4-C5 -177°; C2-C4-C5-C6 163°; C5-C6-C8-C9 30°; C10-C11-C12-F13 -137°,0.14
3,C1-C2-C4-C5 -177°; C2-C4-C5-C6 167°; C5-C6-C8-C9 -151°; C10-C11-C12-F13 -124°,0.15
4,C1-C2-C4-C5 177°; C2-C4-C5-C6 129°; C5-C6-C8-C9 -147°; C10-C11-C12-F13 -163°,0.23
5,C1-C2-C4-C5 72°; C2-C4-C5-C6 -100°; C5-C6-C8-C9 -146°; C10-C11-C12-F13 32°,0.31